**Calculated conformers (isolated molecules, atoms numbered as in the SMILES, hydrogens last, from a machine-learned potential, ±0.4 kJ/mol)**

**CS/C=C\C(C)C**

conformer: shape | energy above the lowest (kJ/mol)
- 1: C1-S2-C3-C4 -161°; C3-C4-C5-C6 -102° | 0.00
- 2: C1-S2-C3-C4 163°; C3-C4-C5-C6 -130° | 0.10
- 3: C1-S2-C3-C4 179°; C3-C4-C5-C6 -119° | 0.46

19
CS/C=C\C(C)C conformer 1, 0.00 kJ/mol
C -0.997 3.483 -0.253
S -0.667 1.938 0.614
C 0.348 1.158 -0.583
C 0.586 -0.157 -0.628
C 0.005 -1.183 0.296
C 1.033 -1.593 1.351
C -0.474 -2.399 -0.490
H -1.562 4.113 0.430
H -1.585 3.308 -1.150
H -0.065 3.982 -0.506
H 0.831 1.831 -1.281
H 1.282 -0.515 -1.380
H -0.852 -0.736 0.807
H 1.362 -0.732 1.932
H 0.613 -2.332 2.034
H 1.910 -2.035 0.875
H -0.908 -3.145 0.176
H -1.224 -2.121 -1.230
H 0.363 -2.865 -1.015

19
CS/C=C\C(C)C conformer 2, 0.10 kJ/mol
C 0.873 -2.892 -2.036
S 1.213 -1.495 -0.951
C -0.293 -0.618 -1.148
C -0.720 0.345 -0.325
C -0.014 0.820 0.908
C -0.974 0.846 2.094
C 0.591 2.204 0.672
H 0.037 -3.478 -1.664
H 0.670 -2.549 -3.048
H 1.767 -3.509 -2.045
H -0.863 -0.882 -2.031
H -1.647 0.847 -0.579
H 0.796 0.122 1.131
H -1.808 1.521 1.894
H -0.468 1.197 2.994
H -1.381 -0.144 2.292
H 1.300 2.185 -0.154
H 1.110 2.554 1.565
H -0.191 2.926 0.432

19
CS/C=C\C(C)C conformer 3, 0.46 kJ/mol
C 2.094 1.301 -2.718
S 1.609 0.978 -1.014
C 0.111 0.113 -1.308
C -0.676 -0.379 -0.347
C -0.423 -0.286 1.126
C -0.299 -1.683 1.731
C -1.539 0.501 1.809
H 2.248 0.372 -3.260
H 3.032 1.848 -2.678
H 1.349 1.912 -3.222
H -0.153 -0.002 -2.352
H -1.581 -0.895 -0.652
H 0.520 0.243 1.286
H 0.522 -2.236 1.276
H -0.123 -1.625 2.805
H -1.218 -2.249 1.571
H -1.605 1.513 1.411
H -1.366 0.563 2.884
H -2.501 0.011 1.651

**CS/C=C/[C@H]1CO1**

- 1: C1-S2-C3-C4 -148°; C3-C4-C5-C6 152° | 0.00
- 2: C1-S2-C3-C4 152°; C3-C4-C5-C6 154° | 1.18
- 3: C1-S2-C3-C4 154°; C3-C4-C5-C6 -67° | 1.37
- 4: C1-S2-C3-C4 -161°; C3-C4-C5-C6 -72° | 2.42

15
CS/C=C/[C@H]1CO1 conformer 1, 0.00 kJ/mol
C 2.713 -0.230 1.897
S 2.271 -0.507 0.172
C 0.648 0.137 0.185
C -0.335 -0.339 -0.585
C -1.655 0.304 -0.657
C -2.492 0.193 -1.854
O -2.785 -0.583 -0.694
H 2.622 0.825 2.149
H 3.751 -0.531 2.008
H 2.092 -0.828 2.558
H 0.484 1.010 0.810
H -0.186 -1.225 -1.191
H -1.798 1.170 -0.019
H -2.122 -0.372 -2.700
H -3.207 0.975 -2.078

15
CS/C=C/[C@H]1CO1 conformer 2, 1.18 kJ/mol
C 2.770 0.510 1.701
S 1.244 1.426 1.421
C 0.568 0.468 0.125
C -0.744 0.361 -0.106
C -1.282 -0.381 -1.256
C -2.625 -0.965 -1.214
O -2.383 0.236 -1.945
H 2.560 -0.501 2.038
H 3.315 1.040 2.478
H 3.374 0.489 0.797
H 1.285 -0.005 -0.537
H -1.464 0.836 0.550
H -0.552 -0.836 -1.915
H -3.220 -0.843 -0.318
H -2.846 -1.835 -1.820

15
CS/C=C/[C@H]1CO1 conformer 3, 1.37 kJ/mol
C 1.754 -0.882 2.462
S 0.910 -1.761 1.135
C 0.285 -0.402 0.236
C 0.013 -0.448 -1.071
C -0.637 0.673 -1.782
C -2.030 1.055 -1.514
O -0.942 1.831 -1.008
H 2.601 -0.318 2.081
H 2.107 -1.634 3.162
H 1.062 -0.218 2.975
H 0.058 0.496 0.800
H 0.255 -1.327 -1.658
H -0.246 0.898 -2.769
H -2.575 0.497 -0.763
H -2.615 1.539 -2.285

15
CS/C=C/[C@H]1CO1 conformer 4, 2.42 kJ/mol
C 3.029 0.502 -0.303
S 1.695 0.645 -1.505
C 0.326 0.442 -0.441
C -0.893 0.099 -0.863
C -2.048 0.001 0.056
C -2.170 -1.098 1.022
O -1.783 0.214 1.440
H 2.934 1.267 0.464
H 3.957 0.659 -0.846
H 3.042 -0.486 0.149
H 0.490 0.660 0.608
H -1.082 -0.114 -1.909
H -2.970 0.458 -0.289
H -1.379 -1.835 1.057
H -3.148 -1.414 1.361